## Dissociation curves (computed, isolated molecules, molecules kept rigid in the shapes that they have in contact, zero with the same shapes far apart, ±0.1 kcal/mol)

### C#CC(C)=O and C=O (formaldehyde), C···O

distance (Å),interaction energy (kcal/mol)
2.49,-2.0
2.69,-4.3
2.89,-4.8
3.09,-4.5
3.29,-3.9
3.59,-3.0
3.89,-2.3
4.39,-1.5
4.89,-1.0
5.89,-0.5
6.89,-0.3
8.89,-0.1

### C=CCCSC and CC=O (acetaldehyde), S···C

distance (Å),interaction energy (kcal/mol)
2.86,-2.7
3.06,-4.7
3.26,-5.2
3.46,-4.9
3.66,-4.3
3.96,-3.4
4.26,-2.5
4.76,-1.6
5.26,-1.0
6.26,-0.4
7.26,-0.2
9.26,-0.1

### C=CC[C@@H](C)N and COC=O (methyl formate), N···O

distance (Å),interaction energy (kcal/mol)
2.80,-3.0
3.00,-4.3
3.20,-4.6
3.40,-4.4
3.60,-4.0
3.90,-3.3
4.20,-2.6
4.70,-1.7
5.20,-1.1
6.20,-0.5
7.20,-0.3
9.20,-0.1